Vibrations (computed, isolated molecules, harmonic)

**C1CNCC[C@@H]2CC[C@H]2C1, C9H17N**

Vibrational wavenumbers, cm⁻¹: 75, 93, 177, 217, 268, 289, 324, 379, 406, 454, 463, 491, 616, 693, 732, 789, 815, 865, 870, 891, 924, 952, 964, 999, 1013, 1026, 1057, 1084, 1113, 1140, 1147, 1176, 1191, 1195, 1218, 1249, 1251, 1260, 1270, 1289, 1298, 1316, 1323, 1351, 1368, 1388, 1396, 1407, 1420, 1422, 1474, 1476, 1482, 1486, 1488, 1498, 1508, 1508, 2959, 2989, 2998, 3009, 3010, 3021, 3036, 3046, 3050, 3052, 3053, 3059, 3067, 3074, 3106, 3118, 3584
Zero-point energy: 660 kJ/mol
Entropy at 298.15 K (vibrations below 60 cm^-1 counted as 60): 394.5 J/(mol K)
Rotational constants (GHz): 1.875, 1.200, 0.790

**CP(C)C(=O)CCC(=O)S(C)(=O)=O, C7H13O4PS**

Vibrational wavenumbers, cm⁻¹: 22, 26, 33, 45, 95, 127, 154, 159, 169, 183, 196, 218, 229, 247, 261, 290, 329, 365, 377, 432, 502, 506, 527, 544, 685, 703, 724, 739, 769, 834, 884, 898, 946, 959, 969, 974, 978, 1000, 1037, 1082, 1179, 1198, 1245, 1319, 1334, 1351, 1369, 1373, 1393, 1441, 1452, 1458, 1459, 1464, 1465, 1476, 1482, 1717, 1788, 3038, 3043, 3054, 3061, 3069, 3102, 3113, 3128, 3133, 3136, 3147, 3174, 3192
Zero-point energy: 524 kJ/mol
Entropy at 298.15 K (vibrations below 60 cm^-1 counted as 60): 541.5 J/(mol K)
Rotational constants (GHz): 1.422, 0.284, 0.281

**CC(C)(CNS(=O)(=O)c1ccccn1)[C@@H]1CCc2cncnc21, C16H20N4O2S**

Vibrational wavenumbers, cm⁻¹: 18, 25, 35, 47, 61, 87, 128, 135, 143, 171, 188, 208, 226, 230, 269, 279, 299, 310, 321, 329, 349, 385, 395, 407, 427, 470, 480, 492, 513, 534, 552, 578, 596, 625, 638, 648, 667, 740, 753, 754, 789, 790, 819, 861, 887, 900, 921, 935, 943, 958, 969, 979, 988, 999, 1004, 1009, 1018, 1021, 1060, 1063, 1077, 1103, 1109, 1121, 1153, 1158, 1166, 1174, 1194, 1212, 1216, 1232, 1240, 1267, 1275, 1281, 1300, 1301, 1317, 1325, 1332, 1350, 1372, 1384, 1396, 1405, 1422, 1430, 1460, 1464, 1476, 1486, 1491, 1493, 1503, 1505, 1511, 1515, 1531, 1605, 1616, 1628, 1635, 3007, 3015, 3024, 3034, 3038, 3047, 3092, 3102, 3102, 3111, 3128, 3131, 3142, 3167, 3185, 3188, 3199, 3215, 3226, 3558
Zero-point energy: 923 kJ/mol
Entropy at 298.15 K (vibrations below 60 cm^-1 counted as 60): 617.2 J/(mol K)
Rotational constants (GHz): 0.648, 0.116, 0.108

**O=C(NC(=O)c1nncs1)OCO, C5H5N3O4S**

Vibrational wavenumbers, cm⁻¹: 35, 46, 76, 87, 139, 164, 186, 207, 262, 303, 412, 468, 495, 523, 573, 630, 673, 706, 719, 764, 794, 798, 843, 862, 907, 925, 1026, 1069, 1078, 1130, 1150, 1255, 1295, 1311, 1358, 1422, 1424, 1469, 1474, 1523, 1536, 1784, 1796, 3081, 3188, 3247, 3569, 3797
Zero-point energy: 314 kJ/mol
Entropy at 298.15 K (vibrations below 60 cm^-1 counted as 60): 458.1 J/(mol K)
Rotational constants (GHz): 2.281, 0.313, 0.281

**C1CC[C@@H]2NCC[C@@H]3CCCC[C@@]32NC1, C13H24N2**

Vibrational wavenumbers, cm⁻¹: 80, 98, 144, 171, 180, 224, 264, 290, 314, 321, 345, 362, 385, 404, 441, 457, 479, 514, 525, 566, 577, 619, 690, 736, 768, 807, 813, 820, 855, 874, 892, 914, 930, 946, 960, 978, 985, 1002, 1028, 1038, 1067, 1070, 1076, 1096, 1115, 1135, 1141, 1156, 1168, 1172, 1186, 1202, 1216, 1232, 1243, 1262, 1276, 1292, 1302, 1306, 1314, 1328, 1345, 1352, 1361, 1374, 1380, 1384, 1386, 1391, 1393, 1402, 1407, 1412, 1418, 1480, 1482, 1485, 1489, 1490, 1492, 1500, 1504, 1509, 1512, 1515, 1522, 2871, 2924, 2966, 3017, 3026, 3026, 3033, 3033, 3036, 3038, 3041, 3053, 3056, 3069, 3073, 3079, 3080, 3083, 3089, 3092, 3099, 3106, 3500, 3523
Zero-point energy: 957 kJ/mol
Entropy at 298.15 K (vibrations below 60 cm^-1 counted as 60): 458.4 J/(mol K)
Rotational constants (GHz): 0.889, 0.567, 0.427